# Enthalpies of homolysis (calculated, isolated molecules, 298.15 K, some bonds left out, machine-learned potential, ±0.6 kcal/mol)

## N#CC1C(=O)OCC1c1ccc([N+](=O)[O-])cc1

bond	radicals formed	enthalpy of homolysis (kcal/mol)
C-H	N#CC1[C](c2ccc([N+](=O)[O-])cc2)COC1=O + [H] (hydrogen atom)	86.9
C-H	N#C[C]1C(=O)OCC1c1ccc([N+](=O)[O-])cc1 + [H] (hydrogen atom)	88.7
C-H	N#CC1C(=O)O[CH]C1c1ccc([N+](=O)[O-])cc1 + [H] (hydrogen atom)	97.2
C-C	N#CC1[CH]COC1=O + O=[N+]([O-])c1cc[c]cc1	102.2
C-C	[C]#N + O=C1[CH]C(c2ccc([N+](=O)[O-])cc2)CO1	110.0
C-H	N#CC1C(=O)OCC1c1[c]cc([N+](=O)[O-])cc1 + [H] (hydrogen atom)	112.5
C-H	N#CC1C(=O)OCC1c1c[c]c([N+](=O)[O-])cc1 + [H] (hydrogen atom)	115.9

## C#CCC(C)C

bond	radicals formed	enthalpy of homolysis (kcal/mol)
C-C	C#C[CH2] + C[CH]C (isopropyl radical)	77.6
C-H	C#C[CH]C(C)C + [H] (hydrogen atom)	89.6
C-C	C#CC[CH]C + [CH3] (methyl radical)	89.6
C-H	C#CC[C](C)C + [H] (hydrogen atom)	97.9
C-H	C#CCC([CH2])C + [H] (hydrogen atom)	101.9
C-C	[C]#C + [CH2]C(C)C	125.8
C-H	[C]#CCC(C)C + [H] (hydrogen atom)	133.2

## c1ccc(Cc2cc(-c3ccccc3)no2)cc1

bond	radicals formed	enthalpy of homolysis (kcal/mol)
C-H	[CH](c1ccccc1)c1cc(-c2ccccc2)no1 + [H] (hydrogen atom)	82.0
C-C	[c]1ccccc1 (phenyl radical) + [CH2]c1cc(-c2ccccc2)no1	90.8
C-C	[CH2]c1ccccc1 (benzyl radical) + [c]1cc(-c2ccccc2)no1	99.9
C-H	[c]1ccccc1-c1cc(Cc2ccccc2)on1 + [H] (hydrogen atom)	112.6
C-H	[c]1cccc(-c2cc(Cc3ccccc3)on2)c1 + [H] (hydrogen atom)	112.7
C-H	[c]1cccc(Cc2cc(-c3ccccc3)no2)c1 + [H] (hydrogen atom)	112.8
C-H	[c]1ccc(-c2cc(Cc3ccccc3)on2)cc1 + [H] (hydrogen atom)	112.9
C-H	[c]1ccccc1Cc1cc(-c2ccccc2)no1 + [H] (hydrogen atom)	112.9
C-H	[c]1ccc(Cc2cc(-c3ccccc3)no2)cc1 + [H] (hydrogen atom)	113.0
C-H	[c]1c(-c2ccccc2)noc1Cc1ccccc1 + [H] (hydrogen atom)	121.1
C-C	[c]1cc(Cc2ccccc2)on1 + [c]1ccccc1 (phenyl radical)	123.2